## Effects of one substituent (calculated, gas phase, 298.15 K, ±0.5 kcal/mol)

### Bond dissociation enthalpy

{"substituent": "ethyl", "molecule": "CCCOC(=O)C(N)CC", "product": "CCCO[C]=O + CC[CH]N", "bond_dissociation_enthalpy_kcal_per_mol": 86.6}
{"substituent": "tert-butyl", "molecule": "CCC(N)C(=O)OCC(C)(C)C", "product": "CC[CH]N + CC(C)(C)CO[C]=O", "bond_dissociation_enthalpy_kcal_per_mol": 86.8}
{"substituent": "acetamido", "molecule": "CCC(N)C(=O)OCNC(C)=O", "product": "CC[CH]N + CC(=O)NCO[C]=O", "bond_dissociation_enthalpy_kcal_per_mol": 87.4}
{"substituent": "methylthio", "molecule": "CCC(N)C(=O)OCSC", "product": "CC[CH]N + CSCO[C]=O", "bond_dissociation_enthalpy_kcal_per_mol": 87.5}
{"substituent": "chloro", "molecule": "CCC(N)C(=O)OCCl", "product": "CC[CH]N + O=[C]OCCl", "bond_dissociation_enthalpy_kcal_per_mol": 88.2}
{"substituent": "trifluoromethyl", "molecule": "CCC(N)C(=O)OCC(F)(F)F", "product": "CC[CH]N + O=[C]OCC(F)(F)F", "bond_dissociation_enthalpy_kcal_per_mol": 88.7}
{"substituent": "methylsulfonyl", "molecule": "CCC(N)C(=O)OCS(C)(=O)=O", "product": "CC[CH]N + CS(=O)(=O)CO[C]=O", "bond_dissociation_enthalpy_kcal_per_mol": 89.0}
{"substituent": "formyl", "molecule": "CCC(N)C(=O)OCC=O", "product": "CC[CH]N + O=[C]OCC=O", "bond_dissociation_enthalpy_kcal_per_mol": 89.2}

{"substituent": "ethyl", "molecule": "CCCC(O)(C#N)OC", "product": "CCCC([O])(C#N)OC + [H]", "bond_dissociation_enthalpy_kcal_per_mol": 108.7}
{"substituent": "H", "molecule": "COC(C)(O)C#N", "product": "COC(C)([O])C#N + [H]", "bond_dissociation_enthalpy_kcal_per_mol": 109.2}
{"substituent": "hydroxy", "molecule": "COC(O)(C#N)CO", "product": "COC([O])(C#N)CO + [H]", "bond_dissociation_enthalpy_kcal_per_mol": 111.3}
{"substituent": "acetoxy", "molecule": "COC(O)(C#N)COC(C)=O", "product": "COC([O])(C#N)COC(C)=O + [H]", "bond_dissociation_enthalpy_kcal_per_mol": 112.1}
{"substituent": "trifluoromethoxy", "molecule": "COC(O)(C#N)COC(F)(F)F", "product": "COC([O])(C#N)COC(F)(F)F + [H]", "bond_dissociation_enthalpy_kcal_per_mol": 112.3}
{"substituent": "methoxymethyl", "molecule": "COCCC(O)(C#N)OC", "product": "COCCC([O])(C#N)OC + [H]", "bond_dissociation_enthalpy_kcal_per_mol": 113.2}

### Deprotonation enthalpy

{"substituent": "nitro", "molecule": "C#CC(NC(=O)c1ccccc1)[N+](=O)[O-]", "product": "C#C[C-](NC(=O)c1ccccc1)[N+](=O)[O-]", "deprotonation_enthalpy_kcal_per_mol": 333.0}
{"substituent": "formyl", "molecule": "C#CC(C=O)NC(=O)c1ccccc1", "product": "C#C[C-](C=O)NC(=O)c1ccccc1", "deprotonation_enthalpy_kcal_per_mol": 334.9}
{"substituent": "acetyl", "molecule": "C#CC(NC(=O)c1ccccc1)C(C)=O", "product": "C#C[C-](NC(=O)c1ccccc1)C(C)=O", "deprotonation_enthalpy_kcal_per_mol": 338.6}
{"substituent": "cyano", "molecule": "C#CC(C#N)NC(=O)c1ccccc1", "product": "C#C[C-](C#N)NC(=O)c1ccccc1", "deprotonation_enthalpy_kcal_per_mol": 338.7}
{"substituent": "carboxy", "molecule": "C#CC(NC(=O)c1ccccc1)C(=O)O", "product": "C#C[C-](NC(=O)c1ccccc1)C(=O)O", "deprotonation_enthalpy_kcal_per_mol": 340.2}
{"substituent": "methoxycarbonyl", "molecule": "C#CC(NC(=O)c1ccccc1)C(=O)OC", "product": "C#C[C-](NC(=O)c1ccccc1)C(=O)OC", "deprotonation_enthalpy_kcal_per_mol": 342.4}
{"substituent": "methylsulfonyl", "molecule": "C#CC(NC(=O)c1ccccc1)S(C)(=O)=O", "product": "C#C[C-](NC(=O)c1ccccc1)S(C)(=O)=O", "deprotonation_enthalpy_kcal_per_mol": 343.2}
{"substituent": "carbamoyl", "molecule": "C#CC(NC(=O)c1ccccc1)C(N)=O", "product": "C#C[C-](NC(=O)c1ccccc1)C(N)=O", "deprotonation_enthalpy_kcal_per_mol": 344.9}